**Bond dissociation enthalpies (calculated, isolated molecules, 298.15 K, ±0.5 kcal/mol)**

CPSC

bond: radicals formed; bond dissociation enthalpy (kcal/mol)
C-S: CP[S] + [CH3]; 61.1
P-S: C[PH] + C[S]; 66.1
C-P: [CH3] + CS[PH]; 66.6
P-H: C[P]SC + [H]; 74.7
C-H: [CH2]SPC + [H]; 94.8
C-H: [CH2]PSC + [H]; 97.2

COC=CCC(F)(F)F

C-O: [CH3] + [O]C=CCC(F)(F)F; 62.4
C-C: [CH2]C=COC + F[C](F)F; 86.5
C-H: COC=C[CH]C(F)(F)F + [H]; 88.5
C-H: [CH2]OC=CCC(F)(F)F + [H]; 98.7
C-O: C[O] + [CH]=CCC(F)(F)F; 101.6
C-C: [CH]=COC + [CH2]C(F)(F)F; 105.0
C-H: CO[C]=CCC(F)(F)F + [H]; 109.7
C-H: COC=[C]CC(F)(F)F + [H]; 111.6
C-F: COC=CC[C](F)F + [F]; 128.1

FC(F)COCS

C-S: [CH2]OCC(F)F + [SH]; 73.0
C-O: [O]CC(F)F + [CH2]S; 80.9
C-O: [CH2]C(F)F + [O]CS; 85.7
S-H: FC(F)COC[S] + [H]; 87.4
C-C: F[CH]F + [CH2]OCS; 91.2
C-H: FC(F)CO[CH]S + [H]; 94.9
C-H: FC(F)[CH]OCS + [H]; 97.2
C-H: F[C](F)COCS + [H]; 102.0
C-F: [F] + F[CH]COCS; 120.2

NC1CCCC(O)C1

C-N: [NH2] + OC1C[CH]CCC1; 88.1
C-H: N[C]1CCCC(O)C1 + [H]; 92.3
C-H: NC1CCC[C](O)C1 + [H]; 95.8
C-O: NC1C[CH]CCC1 + [OH]; 97.4
C-H: NC1C[CH]CC(O)C1 + [H]; 99.0
C-H: NC1[CH]CCC(O)C1 + [H]; 99.8
C-H: NC1CC[CH]C(O)C1 + [H]; 100.2
C-H: NC1[CH]C(O)CCC1 + [H]; 101.3
N-H: [NH]C1CCCC(O)C1 + [H]; 101.3
O-H: NC1CCCC([O])C1 + [H]; 107.4

CCCC(=O)OCC=O

C-O: CCCC([O])=O + [CH2]C=O; 80.1
C-C: [CH2]OC(=O)CCC + [CH]=O; 81.0
C-C: [CH2]C + [CH2]C(=O)OCC=O; 86.0
C-H: CCCC(=O)O[CH]C=O + [H]; 89.1
C-H: CCCC(=O)OC[C]=O + [H]; 89.5
C-C: [CH3] + [CH2]CC(=O)OCC=O; 89.9
C-H: CC[CH]C(=O)OCC=O + [H]; 94.3
C-C: [CH2]CC + O=[C]OCC=O; 95.9
C-H: C[CH]CC(=O)OCC=O + [H]; 99.3
C-O: CCC[C]=O + [O]CC=O; 100.2
C-H: [CH2]CCC(=O)OCC=O + [H]; 101.8

O=C(O)C1CCNCC1

C-H: O=C(O)[C]1CCNCC1 + [H]; 90.0
C-C: O=[C]O + [CH]1CCNCC1; 91.4
C-H: O=C(O)C1C[CH]NCC1 + [H]; 91.8
N-H: O=C(O)C1CC[N]CC1 + [H]; 95.2
C-H: O=C(O)C1[CH]CNCC1 + [H]; 100.3
O-H: [O]C(=O)C1CCNCC1 + [H]; 108.5
C-O: O=[C]C1CCNCC1 + [OH]; 108.5

O=[N+]([O-])c1cscn1

C-N: O=[N+][O-] + [c]1cscn1; 70.7
C-H: O=[N+]([O-])c1cs[c]n1 + [H]; 112.9
C-H: O=[N+]([O-])c1[c]scn1 + [H]; 121.1